Computed geometry (isolated molecules, Å, at the energy minimum)

28
C13H12ClNO
C -0.771 -1.058 -0.637
C 1.250 -0.894 2.890
C -1.087 1.888 -3.044
H 1.045 -2.137 -1.279
H 1.602 2.933 -1.265
H 1.879 -2.705 0.912
H -2.485 -0.317 0.544
H 1.201 0.761 -0.142
H -1.423 -1.643 -1.295
H -1.660 -0.892 2.725
N 1.100 0.446 2.736
Cl 0.246 4.208 -3.404
H 0.145 -2.654 2.711
O 2.131 -1.389 3.563
H -2.118 0.037 -2.741
H 1.710 1.052 3.253
H 0.312 0.826 2.247
C -1.057 -1.113 1.852
C -1.306 0.670 -2.408
C -0.040 2.692 -2.618
C 0.953 -2.154 0.809
C 0.553 1.079 -0.949
C -1.518 -0.796 0.642
C 0.787 2.296 -1.575
C 0.489 -1.837 -0.399
H -1.716 2.210 -3.861
C -0.495 0.253 -1.356
C 0.271 -1.764 2.090

Structure: NC(=O)[C@H]1C=C[C@@H](c2ccc(Cl)cc2)C=C1